Conformers (computed, gas phase, atoms numbered as in the SMILES, hydrogens last, machine-learned potential, ±0.4 kJ/mol):

**C#Cc1onc(N(C)C)c1CC**

| conformer | shape | ΔE (kJ/mol) |
| --- | --- | --- |
| 1 | N5-C6-N7-C8 -131°; C6-C10-C11-C12 57° | 0.00 |
| 2 | N5-C6-N7-C8 128°; C6-C10-C11-C12 102° | 1.67 |

**C[C@@H](CS(=O)(=O)c1ccco1)[C@@H]1Cc2nocc2C[C@H]1Cl**

| conformer | shape | ΔE (kJ/mol) |
| --- | --- | --- |
| 1 | C1-C2-C3-S4 -81°; C2-C3-S4-O5 44°; C3-S4-C7-C8 112°; C1-C2-C12-C13 -63° | 0.00 |
| 2 | C1-C2-C3-S4 -79°; C2-C3-S4-O5 50°; C3-S4-C7-C8 -99°; C1-C2-C12-C13 -61° | 2.25 |
| 3 | C1-C2-C3-S4 -172°; C2-C3-S4-O5 -67°; C3-S4-C7-C8 100°; C1-C2-C12-C13 82° | 8.63 |
| 4 | C1-C2-C3-S4 -153°; C2-C3-S4-O5 178°; C3-S4-C7-C8 103°; C1-C2-C12-C13 85° | 8.74 |
| 5 | C1-C2-C3-S4 -104°; C2-C3-S4-O5 172°; C3-S4-C7-C8 98°; C1-C2-C12-C13 78° | 10.80 |

**C[Si](C)(CCc1ccco1)O/N=C(/C=N/O)c1ccccc1F**

| conformer | shape | ΔE (kJ/mol) |
| --- | --- | --- |
| 1 | C1-Si2-C4-C5 64°; Si2-C4-C5-C6 -61°; C4-C5-C6-C7 130°; C1-Si2-O11-N12 -52°; Si2-O11-N12-C13 -161° | 0.00 |
| 2 | C1-Si2-C4-C5 -164°; Si2-C4-C5-C6 -71°; C4-C5-C6-C7 138°; C1-Si2-O11-N12 168°; Si2-O11-N12-C13 170° | 1.98 |
| 3 | C1-Si2-C4-C5 61°; Si2-C4-C5-C6 179°; C4-C5-C6-C7 115°; C1-Si2-O11-N12 -178°; Si2-O11-N12-C13 161° | 5.10 |
| 4 | C1-Si2-C4-C5 59°; Si2-C4-C5-C6 178°; C4-C5-C6-C7 116°; C1-Si2-O11-N12 59°; Si2-O11-N12-C13 172° | 6.11 |
| 5 | C1-Si2-C4-C5 70°; Si2-C4-C5-C6 179°; C4-C5-C6-C7 117°; C1-Si2-O11-N12 -179°; Si2-O11-N12-C13 -176° | 8.14 |

**C[Si](C)(CCc1ccco1)O/N=C(\C=N\O)c1ccccc1F**

| conformer | shape | ΔE (kJ/mol) |
| --- | --- | --- |
| 1 | C1-Si2-C4-C5 170°; Si2-C4-C5-C6 59°; C4-C5-C6-C7 -127°; C1-Si2-O11-N12 177°; Si2-O11-N12-C13 -178° | 0.00 |
| 2 | C1-Si2-C4-C5 -156°; Si2-C4-C5-C6 -56°; C4-C5-C6-C7 119°; C1-Si2-O11-N12 61°; Si2-O11-N12-C13 162° | 0.29 |
| 3 | C1-Si2-C4-C5 -77°; Si2-C4-C5-C6 56°; C4-C5-C6-C7 -119°; C1-Si2-O11-N12 -59°; Si2-O11-N12-C13 177° | 2.17 |
| 4 | C1-Si2-C4-C5 -44°; Si2-C4-C5-C6 -58°; C4-C5-C6-C7 -76°; C1-Si2-O11-N12 -178°; Si2-O11-N12-C13 -170° | 3.34 |
| 5 | C1-Si2-C4-C5 162°; Si2-C4-C5-C6 174°; C4-C5-C6-C7 -117°; C1-Si2-O11-N12 172°; Si2-O11-N12-C13 180° | 5.37 |